## Bond dissociation enthalpies (computed, isolated molecules, 298.15 K, machine-learned potential, ±2 kJ/mol)

### C=CCC(C)(C)C(C)(C)C

{"bond": "C-C", "radicals_formed": "[CH2]C=C (allyl radical) + C[C](C)C(C)(C)C", "bond_dissociation_enthalpy_kj_per_mol": 288}
{"bond": "C-C", "radicals_formed": "C=CC[C](C)C + C[C](C)C (tert-butyl radical)", "bond_dissociation_enthalpy_kj_per_mol": 327}
{"bond": "C-C", "radicals_formed": "C=CCC(C)(C)[C](C)C + [CH3] (methyl radical)", "bond_dissociation_enthalpy_kj_per_mol": 349}
{"bond": "C-C", "radicals_formed": "C=CC[C](C)C(C)(C)C + [CH3] (methyl radical)", "bond_dissociation_enthalpy_kj_per_mol": 351}
{"bond": "C-H", "radicals_formed": "C=C[CH]C(C)(C)C(C)(C)C + [H] (hydrogen atom)", "bond_dissociation_enthalpy_kj_per_mol": 353}
{"bond": "C-C", "radicals_formed": "[CH]=C (vinyl radical) + [CH2]C(C)(C)C(C)(C)C", "bond_dissociation_enthalpy_kj_per_mol": 415}
{"bond": "C-H", "radicals_formed": "[CH2]C(C)(CC=C)C(C)(C)C + [H] (hydrogen atom)", "bond_dissociation_enthalpy_kj_per_mol": 423}
{"bond": "C-H", "radicals_formed": "[CH2]C(C)(C)C(C)(C)CC=C + [H] (hydrogen atom)", "bond_dissociation_enthalpy_kj_per_mol": 424}
{"bond": "C-H", "radicals_formed": "C=[C]CC(C)(C)C(C)(C)C + [H] (hydrogen atom)", "bond_dissociation_enthalpy_kj_per_mol": 448}
{"bond": "C-H", "radicals_formed": "[CH]=CCC(C)(C)C(C)(C)C + [H] (hydrogen atom)", "bond_dissociation_enthalpy_kj_per_mol": 466}

### CC(=O)CC(NC(C)=O)OC(C)=O

{"bond": "C-C", "radicals_formed": "[CH2]C(C)=O + CC(=O)N[CH]OC(C)=O", "bond_dissociation_enthalpy_kj_per_mol": 351}
{"bond": "C-O", "radicals_formed": "CC(=O)C[CH]NC(C)=O + CC([O])=O", "bond_dissociation_enthalpy_kj_per_mol": 357}
{"bond": "C-C", "radicals_formed": "C[C]=O (acetyl radical) + [CH2]C(NC(C)=O)OC(C)=O", "bond_dissociation_enthalpy_kj_per_mol": 360}
{"bond": "C-C", "radicals_formed": "[CH3] (methyl radical) + CC(=O)NC(C[C]=O)OC(C)=O", "bond_dissociation_enthalpy_kj_per_mol": 361}
{"bond": "C-C", "radicals_formed": "CC(=O)CC(N[C]=O)OC(C)=O + [CH3] (methyl radical)", "bond_dissociation_enthalpy_kj_per_mol": 374}
{"bond": "C-C", "radicals_formed": "CC(=O)CC(NC(C)=O)O[C]=O + [CH3] (methyl radical)", "bond_dissociation_enthalpy_kj_per_mol": 394}
{"bond": "C-H", "radicals_formed": "CC(=O)[CH]C(NC(C)=O)OC(C)=O + [H] (hydrogen atom)", "bond_dissociation_enthalpy_kj_per_mol": 398}
{"bond": "C-H", "radicals_formed": "[CH2]C(=O)CC(NC(C)=O)OC(C)=O + [H] (hydrogen atom)", "bond_dissociation_enthalpy_kj_per_mol": 407}
{"bond": "C-N", "radicals_formed": "CC(=O)CC([NH])OC(C)=O + C[C]=O (acetyl radical)", "bond_dissociation_enthalpy_kj_per_mol": 408}
{"bond": "C-H", "radicals_formed": "[CH2]C(=O)NC(CC(C)=O)OC(C)=O + [H] (hydrogen atom)", "bond_dissociation_enthalpy_kj_per_mol": 412}
{"bond": "C-H", "radicals_formed": "[CH2]C(=O)OC(CC(C)=O)NC(C)=O + [H] (hydrogen atom)", "bond_dissociation_enthalpy_kj_per_mol": 413}
{"bond": "C-H", "radicals_formed": "CC(=O)C[C](NC(C)=O)OC(C)=O + [H] (hydrogen atom)", "bond_dissociation_enthalpy_kj_per_mol": 414}
{"bond": "C-N", "radicals_formed": "CC(=O)C[CH]OC(C)=O + CC([NH])=O", "bond_dissociation_enthalpy_kj_per_mol": 416}
{"bond": "C-O", "radicals_formed": "CC(=O)CC([O])NC(C)=O + C[C]=O (acetyl radical)", "bond_dissociation_enthalpy_kj_per_mol": 417}
{"bond": "N-H", "radicals_formed": "CC(=O)CC([N]C(C)=O)OC(C)=O + [H] (hydrogen atom)", "bond_dissociation_enthalpy_kj_per_mol": 458}

### CC(=O)OC1CCCC1CN

{"bond": "C-C", "radicals_formed": "CC(=O)OC1[CH]CCC1 + [CH2]N", "bond_dissociation_enthalpy_kj_per_mol": 342}
{"bond": "C-N", "radicals_formed": "[CH2]C1CCCC1OC(C)=O + [NH2] (amino radical)", "bond_dissociation_enthalpy_kj_per_mol": 363}
{"bond": "C-O", "radicals_formed": "CC([O])=O + NCC1[CH]CCC1", "bond_dissociation_enthalpy_kj_per_mol": 375}
{"bond": "C-H", "radicals_formed": "CC(=O)OC1CCCC1[CH]N + [H] (hydrogen atom)", "bond_dissociation_enthalpy_kj_per_mol": 383}
{"bond": "C-C", "radicals_formed": "[CH3] (methyl radical) + NCC1CCCC1O[C]=O", "bond_dissociation_enthalpy_kj_per_mol": 393}
{"bond": "C-H", "radicals_formed": "CC(=O)OC1CCC[C]1CN + [H] (hydrogen atom)", "bond_dissociation_enthalpy_kj_per_mol": 401}
{"bond": "C-H", "radicals_formed": "CC(=O)OC1C[CH]CC1CN + [H] (hydrogen atom)", "bond_dissociation_enthalpy_kj_per_mol": 405}
{"bond": "C-H", "radicals_formed": "CC(=O)OC1CC[CH]C1CN + [H] (hydrogen atom)", "bond_dissociation_enthalpy_kj_per_mol": 409}
{"bond": "C-H", "radicals_formed": "[CH2]C(=O)OC1CCCC1CN + [H] (hydrogen atom)", "bond_dissociation_enthalpy_kj_per_mol": 412}
{"bond": "C-H", "radicals_formed": "CC(=O)O[C]1CCCC1CN + [H] (hydrogen atom)", "bond_dissociation_enthalpy_kj_per_mol": 413}
{"bond": "C-H", "radicals_formed": "CC(=O)OC1[CH]CCC1CN + [H] (hydrogen atom)", "bond_dissociation_enthalpy_kj_per_mol": 414}
{"bond": "N-H", "radicals_formed": "CC(=O)OC1CCCC1C[NH] + [H] (hydrogen atom)", "bond_dissociation_enthalpy_kj_per_mol": 420}
{"bond": "C-O", "radicals_formed": "C[C]=O (acetyl radical) + NCC1CCCC1[O]", "bond_dissociation_enthalpy_kj_per_mol": 421}